Distorted molecules: computed positions (bohr) and forces (hartree/bohr, ±0.00018); atoms in the order of the SMILES, hydrogens last

# C=C(C)[C@H](O)CC(=O)CC(F)F

Energy above the relaxed shape: 0.0111 hartree

atom x y z Fx Fy Fz
C1 0.863 1.620 6.206 0.0086 0.0023 0.0368
C2 -0.537 1.229 4.162 -0.0041 0.0064 -0.0039
C3 -3.342 1.275 4.223 -0.0281 0.0346 -0.0051
C4 0.726 0.907 1.628 -0.0082 -0.0111 0.0028
O5 0.128 2.923 -0.064 0.0078 0.0116 0.0104
C6 -0.129 -1.504 0.298 -0.0050 -0.0103 0.0101
C7 1.346 -1.842 -2.109 -0.0501 0.0277 -0.0004
O8 3.506 -2.339 -2.022 0.0634 -0.0197 -0.0019
C9 0.008 -1.171 -4.538 0.0076 -0.0282 -0.0152
C10 1.620 -1.787 -6.874 0.0040 0.0105 0.0305
F11 0.514 -0.827 -8.925 -0.0061 0.0106 -0.0163
F12 1.716 -4.297 -7.210 0.0018 -0.0142 0.0003
H13 0.048 2.038 8.147 0.0078 -0.0081 -0.0295
H14 2.930 1.436 6.165 -0.0096 0.0045 -0.0028
H15 -4.200 -0.542 3.861 0.0003 -0.0067 -0.0009
H16 -4.121 2.006 6.038 0.0100 -0.0084 -0.0101
H17 -4.138 2.620 2.742 0.0122 -0.0178 0.0145
H18 2.735 0.778 1.979 0.0087 0.0015 -0.0037
H19 0.757 4.471 0.716 -0.0056 -0.0111 -0.0073
H20 0.226 -3.159 1.542 -0.0020 0.0111 -0.0074
H21 -2.136 -1.369 -0.106 -0.0031 -0.0005 0.0015
H22 -1.731 -2.279 -4.665 -0.0004 0.0016 -0.0013
H23 -0.505 0.780 -4.523 -0.0021 0.0152 0.0021
H24 3.568 -1.080 -6.692 -0.0077 -0.0018 -0.0035

# O=CC(=O)[SiH3]

Energy above the relaxed shape: 0.0058 hartree

atom x y z Fx Fy Fz
O1 -3.204 -1.852 1.274 0.0104 0.0405 -0.0393
C2 -2.955 -0.229 -0.442 -0.0362 -0.0548 0.0437
C3 -0.455 0.862 -1.038 0.0049 0.0184 -0.0187
O4 -0.428 2.354 -2.819 0.0073 -0.0061 0.0096
Si5 2.458 -0.184 0.859 -0.0022 0.0010 0.0043
H6 -4.647 0.292 -1.599 0.0146 0.0029 0.0044
H7 4.628 1.265 -0.178 -0.0042 -0.0032 0.0034
H8 1.947 0.350 3.589 0.0036 -0.0011 -0.0085
H9 2.710 -2.930 0.420 0.0019 0.0024 0.0010

# CO/C=N/C(=O)CC(C)(C)C

Energy above the relaxed shape: 0.0558 hartree

atom x y z Fx Fy Fz
C1 -5.385 -3.224 4.433 0.0268 -0.0161 -0.0209
O2 -6.810 -2.405 2.315 0.0075 0.0251 -0.0253
C3 -5.530 -1.170 0.510 0.0335 -0.0054 -0.0408
N4 -3.013 -1.151 0.385 -0.0434 0.0113 0.0159
C5 -1.895 0.428 -1.593 -0.1113 -0.0122 0.0092
O6 -3.329 2.043 -2.516 0.0531 -0.0100 0.0023
C7 0.572 -0.557 -2.271 0.0090 0.0664 -0.0449
C8 2.624 1.045 -1.095 0.0484 -0.0249 0.0164
C9 2.405 0.969 1.823 0.0471 0.0518 -0.0005
C10 5.159 -0.346 -1.838 0.0292 0.0417 0.0026
C11 2.729 3.750 -2.086 0.0270 -0.0219 0.0356
H12 -6.804 -4.083 5.556 -0.0040 -0.0061 0.0189
H13 -4.318 -1.703 5.277 -0.0056 0.0069 0.0059
H14 -3.917 -4.597 3.797 -0.0139 0.0056 0.0053
H15 -6.777 -0.449 -1.181 0.0222 -0.0116 0.0408
H16 0.797 -0.468 -4.333 -0.0022 0.0013 0.0030
H17 0.711 -2.389 -1.727 0.0041 -0.0539 0.0205
H18 2.360 -0.893 2.601 0.0028 -0.0125 0.0028
H19 4.236 2.135 2.609 -0.0455 -0.0316 -0.0144
H20 0.738 1.977 2.459 -0.0024 0.0021 0.0022
H21 5.390 -0.324 -3.956 -0.0034 -0.0089 0.0218
H22 6.871 0.815 -1.093 -0.0290 -0.0139 -0.0121
H23 5.487 -2.181 -0.942 -0.0111 -0.0016 -0.0086
H24 4.286 4.845 -1.226 -0.0054 -0.0087 -0.0046
H25 2.866 3.752 -4.034 0.0075 0.0011 -0.0421
H26 1.052 4.613 -1.626 -0.0409 0.0261 0.0110

# C#CC[C@H](O)CC(=O)CC1CCC1

Energy above the relaxed shape: 0.3850 hartree

atom x y z Fx Fy Fz
C1 5.675 -5.680 4.238 0.0229 0.0900 -0.2835
C2 6.258 -4.953 1.997 -0.0321 -0.0435 0.0807
C3 6.398 -4.418 -0.779 -0.1468 -0.1302 0.0402
C4 3.912 -3.259 -1.715 -0.1308 -0.0928 0.1065
O5 3.748 -3.162 -4.137 0.0528 0.0298 -0.1169
C6 2.894 -1.135 -0.217 -0.0077 0.0768 0.0431
C7 0.112 0.343 -0.752 0.1576 -0.3413 -0.2106
O8 -0.743 -0.972 -2.549 -0.0374 0.0532 0.0208
C9 -0.434 2.194 0.512 -0.1491 0.2661 0.0745
C10 -3.279 3.241 -0.584 -0.0111 -0.0305 0.1339
C11 -4.823 5.456 0.779 0.0799 -0.1043 0.1045
C12 -7.173 3.943 0.804 0.0618 0.0107 -0.2462
C13 -5.552 1.326 0.113 0.0075 0.0859 -0.0020
H14 5.820 -6.192 5.874 0.0104 -0.0541 0.1785
H15 6.402 -6.104 -2.007 0.0246 0.0089 0.0102
H16 7.366 -3.003 -1.003 0.1371 0.1355 -0.0364
H17 2.080 -4.669 -1.460 0.0423 0.0038 0.0260
H18 2.221 -2.360 -4.564 -0.0209 0.0080 -0.0064
H19 4.227 0.348 -0.716 0.0077 0.0191 0.0182
H20 2.676 -1.449 1.881 0.0217 -0.0026 -0.0212
H21 0.723 3.839 0.251 0.0177 0.0029 -0.0012
H22 -0.544 1.863 2.420 -0.0044 -0.0076 0.0488
H23 -3.272 3.626 -2.378 0.0116 0.0108 -0.1078
H24 -4.209 7.283 0.869 -0.0052 0.0555 -0.0196
H25 -4.023 4.938 3.053 -0.0183 0.0151 -0.0486
H26 -8.029 3.699 2.296 -0.1056 -0.0078 0.1450
H27 -8.350 4.822 -1.392 0.0197 -0.0361 0.0734
H28 -5.231 0.288 1.810 0.0040 -0.0072 0.0115
H29 -6.144 0.188 -1.403 -0.0103 -0.0140 -0.0156